Enthalpies of isomers (computed, isolated molecules, 298.15 K)

C9H14O (±0.8 kJ/mol)

isomer	enthalpy above the lowest of these (kJ/mol)
CC(C)(C)/C=C\C=C\C=O	18.9
CC(C)(C)/C=C/C=C\C=O	10.9
CC(C)(C)/C=C\C=C/C=O	31.7
CC(C)(C)/C=C/C=C/C=O	0.0

C8H16N2OS3 (±3 kJ/mol)

isomer	enthalpy above the lowest of these (kJ/mol)
CO[C@]1(S)C[C@@]1(N)S[C@]1(C)SC[C@H]1N	196.1
CC(=O)N[C@H](S)[C@@H]1[C@H](S)CSCN1C	0.0

C9H11N (±1.9 kJ/mol)

isomer	enthalpy above the lowest of these (kJ/mol)
N#CC1=C[C@H](C2CCC2)C1	213.2
N#CCCC#CC1CCC1	230.5
C=Cc1cc(C)cc(N)c1	0.0
C=NCc1ccc(C)cc1	42.3
C/C(=C/N)c1ccccc1	6.0

C5H5NO2S (±1.7 kJ/mol)

isomer	enthalpy above the lowest of these (kJ/mol)
N#C/C(O)=C/C(=O)CS	45.8
N#CCC(=S)CC(=O)O	0.0
N#CCC(=O)/C=C(\O)S	13.2
N#CCC(=O)C(=O)CS	51.5

C11H14N2O3 (±3 kJ/mol)

isomer	enthalpy above the lowest of these (kJ/mol)
COCCC(=O)O/N=C/c1ccc(N)cc1	255.2
CN(CCc1ccccc1)C(=O)C[N+](=O)[O-]	330.5
COC(=O)CC(=O)N(C)Cc1ccncc1	74.0
CC(=O)NCC(=O)NCOc1ccccc1	27.8
CCCNC(=O)Cc1ccc([N+](=O)[O-])cc1	287.6
COc1ccc(CC(=O)O/N=C/CN)cc1	282.7
CN(C)CC(=O)O/N=C\Oc1ccccc1	323.5
C[C@H](CC(N)=O)OC(=O)Cc1ccncc1	0.0
CN(C)CC(=O)OC(=O)Cc1ccncc1	107.0
CO/C(C[N+](=O)[O-])=N/CCc1ccccc1	399.0
Cc1ccc(CC(=O)N(C)C[N+](=O)[O-])cc1	307.2
Nc1ccc(/C=N/OC(=O)CCCO)cc1	210.4

C13H18F2N4O2S (±1.3 kJ/mol)

isomer	enthalpy above the lowest of these (kJ/mol)
NNc1nnccc1C(=O)O[C@H]1CC[C@@H](S)C[C@@H](C(F)F)C1	1.4
NNc1nnccc1C(=O)O[C@H]1CC[C@H](S)C[C@H](C(F)F)C1	0.0
NNc1nnccc1C(=O)O[C@H]1CC[C@H](S)C[C@@H](C(F)F)C1	0.6
NNc1nnccc1C(=O)O[C@H]1CC[C@@H](S)C[C@H](C(F)F)C1	10.0

C10H21BrN4O2S (±1.2 kJ/mol)

isomer	enthalpy above the lowest of these (kJ/mol)
CN[C@]1(Br)CNC[C@]2(S(N)(=O)=O)CCCN[C@@H]2C1	7.3
CN[C@]1(Br)CNC[C@@]2(S(N)(=O)=O)CCCN[C@H]2C1	18.8
CN[C@]1(Br)CNC[C@@]2(S(N)(=O)=O)CCCN[C@@H]2C1	0.0
CN[C@]1(Br)CNC[C@]2(S(N)(=O)=O)CCCN[C@H]2C1	9.8

C17H17F (±1.2 kJ/mol)

isomer	enthalpy above the lowest of these (kJ/mol)
Fc1ccc([C@H]2CC[C@@H]2Cc2ccccc2)cc1	0.0
Fc1ccc([C@H]2CC[C@H]2Cc2ccccc2)cc1	7.1